## Bond dissociation enthalpies (computed, gas phase, 298.15 K, ±0.5 kcal/mol)

### CNC1CCCCCO1

bond: radicals formed, bond dissociation enthalpy (kcal/mol)
C-H: CNC1[CH]CCCCO1 + [H], 97.6
C-H: CNC1CC[CH]CCO1 + [H], 96.9
C-H: CNC1C[CH]CCCO1 + [H], 96.7
N-H: C[N]C1CCCCCO1 + [H], 96.7
C-H: CNC1CCC[CH]CO1 + [H], 96.4
C-H: CNC1CCCC[CH]O1 + [H], 93.7
C-H: [CH2]NC1CCCCCO1 + [H], 93.1
C-H: CN[C]1CCCCCO1 + [H], 92.7
C-N: C[NH] + [CH]1CCCCCO1, 83.5
C-N: [CH3] + [NH]C1CCCCCO1, 83.4

### CNC1CCCCN1

C-H: CNC1[CH]CCCN1 + [H], 100.5
C-H: CNC1CC[CH]CN1 + [H], 99.8
C-H: CNC1C[CH]CCN1 + [H], 98.9
N-H: C[N]C1CCCCN1 + [H], 95.9
N-H: CNC1CCCC[N]1 + [H], 94.2
C-H: [CH2]NC1CCCCN1 + [H], 91.9
C-H: CNC1CCC[CH]N1 + [H], 91.8
C-H: CN[C]1CCCCN1 + [H], 90.9
C-N: [CH3] + [NH]C1CCCCN1, 82.3
C-N: C[NH] + [CH]1CCCCN1, 79.0

### CNC1CCCCO1

C-H: CNC1[CH]CCCO1 + [H], 100.0
C-H: CNC1CC[CH]CO1 + [H], 98.9
C-H: CNC1C[CH]CCO1 + [H], 98.5
N-H: C[N]C1CCCCO1 + [H], 96.4
C-H: CNC1CCC[CH]O1 + [H], 95.7
C-H: [CH2]NC1CCCCO1 + [H], 92.9
C-H: CN[C]1CCCCO1 + [H], 92.2
C-N: C[NH] + [CH]1CCCCO1, 84.9
C-N: [CH3] + [NH]C1CCCCO1, 82.0

### CNC1CCCCS1

C-H: CNC1C[CH]CCS1 + [H], 98.9
C-H: CNC1[CH]CCCS1 + [H], 98.6
C-H: CNC1CC[CH]CS1 + [H], 98.4
N-H: C[N]C1CCCCS1 + [H], 94.1
C-H: [CH2]NC1CCCCS1 + [H], 93.1
C-H: CNC1CCC[CH]S1 + [H], 93.0
C-H: CN[C]1CCCCS1 + [H], 89.8
C-N: [CH3] + [NH]C1CCCCS1, 81.1
C-N: C[NH] + [CH]1CCCCS1, 78.1

### CNC1CCCCSC1

C-H: CNC1[CH]CCCSC1 + [H], 97.0
C-H: CNC1CC[CH]CSC1 + [H], 96.3
C-H: CNC1C[CH]CCSC1 + [H], 96.1
N-H: C[N]C1CCCCSC1 + [H], 94.9
C-H: CNC1CCC[CH]SC1 + [H], 92.7
C-H: [CH2]NC1CCCCSC1 + [H], 92.5
C-H: CNC1[CH]SCCCC1 + [H], 91.9
C-H: CN[C]1CCCCSC1 + [H], 89.4
C-N: [CH3] + [NH]C1CCCCSC1, 81.8
C-N: C[NH] + [CH]1CCCCSC1, 80.5

### CNC1CCCN1

C-H: CNC1[CH]CCN1 + [H], 98.4
C-H: CNC1C[CH]CN1 + [H], 97.7
N-H: C[N]C1CCCN1 + [H], 94.0
N-H: CNC1CCC[N]1 + [H], 92.8
C-H: [CH2]NC1CCCN1 + [H], 92.0
C-H: CNC1CC[CH]N1 + [H], 91.1
C-H: CN[C]1CCCN1 + [H], 90.4
C-N: [CH3] + [NH]C1CCCN1, 81.1
C-N: C[NH] + [CH]1CCCN1, 78.3